Bond lengths and angles, computed (isolated molecules, atoms numbered as in the SMILES, hydrogens last)

**O=C(CC1CC1)SC[C@@H]1CO1**

bond,length (Å)
O1=C2,1.206
C2-C3,1.511
C3-C4,1.508
C4-C5,1.501
C5-C6,1.505
C2-S7,1.775
S7-C8,1.805
C8-C9,1.501
C9-C10,1.459
C10-O11,1.436
C6-C4,1.500
O11-C9,1.426

angle,value (degrees)
O1-C2-C3,123.3
O1-C2-S7,123.6
C3-C2-S7,113.1
C2-C3-C4,110.2
C3-C4-C5,118.8
C3-C4-C6,119.0
C5-C4-C6,60.2
C4-C5-C6,59.8
C5-C6-C4,59.9
C2-S7-C8,100.0
S7-C8-C9,111.6
C8-C9-C10,120.9
C8-C9-O11,115.2
C10-C9-O11,59.7

**C(=N/c1ccccc1)/[C@@H]1CC[C@@H]2CCSCO[C@@H]21**

bond,length (Å)
C1=N2,1.274
N2-C3,1.413
C3:C4,1.395
C4:C5,1.390
C5:C6,1.391
C6:C7,1.391
C7:C8,1.390
C1-C9,1.500
C9-C10,1.545
C10-C11,1.544
C11-C12,1.534
C12-C13,1.527
C13-C14,1.525
C14-S15,1.810
S15-C16,1.819
C16-O17,1.397
O17-C18,1.429
C8:C3,1.394
C18-C9,1.533
C18-C12,1.532

angle,value (degrees)
N2-C1-C9,127.4
C1-N2-C3,119.0
N2-C3-C4,119.9
N2-C3-C8,120.4
C4-C3-C8,119.6
C3-C4-C5,120.0
C4-C5-C6,120.5
C5-C6-C7,119.4
C6-C7-C8,120.4
C7-C8-C3,120.0
C1-C9-C10,113.6
C1-C9-C18,112.9
C10-C9-C18,103.6
C9-C10-C11,105.7